Computed proton affinities (isolated molecules, 298.15 K, ±0.02 eV)

**C=CCOC(C=C)C1CCC1**

| ion formed | atom | proton affinity (eV) |
| --- | --- | --- |
| C=CC[OH+]C(C=C)C1CCC1 | O | 8.878 |

**C=CCOC(C=C)C=C**

| ion formed | atom | proton affinity (eV) |
| --- | --- | --- |
| C=CC[OH+]C(C=C)C=C | O | 8.793 |

**C=CCOC(C=C)C=O**

| ion formed | atom | proton affinity (eV) |
| --- | --- | --- |
| C=CC[OH+]C(C=C)C=O | O | 8.714 |
| C=CCOC(C=C)C=[OH+] | O | 8.621 |

**C=CCOC(C=C)CC**

| ion formed | atom | proton affinity (eV) |
| --- | --- | --- |
| C=CC[OH+]C(C=C)CC | O | 8.762 |

**C=CCOC(C=C)CCO**

| ion formed | atom | proton affinity (eV) |
| --- | --- | --- |
| C=CC[OH+]C(C=C)CCO | O | 9.268 |

**C=CCOC(C=C)CF**

| ion formed | atom | proton affinity (eV) |
| --- | --- | --- |
| C=CC[OH+]C(C=C)CF | O | 8.687 |

**C=CCOC(C=C)CO**

| ion formed | atom | proton affinity (eV) |
| --- | --- | --- |
| C=CC[OH+]C(C=C)CO | O | 8.942 |

**C=CCOC(C=C)Cc1ccccc1**

| ion formed | atom | proton affinity (eV) |
| --- | --- | --- |
| C=CC[OH+]C(C=C)Cc1ccccc1 | O | 9.013 |